## Bonds broken and formed (computed, isolated molecules, 298.15 K, bond dissociation enthalpies in kJ/mol, from a machine-learned potential, ±2 kJ/mol)

OCCc1cc[nH]n1 + OO -> OCCO + Oc1cc[nH]n1: ΔH -215 kJ/mol
  broken: C-C in OCCc1cc[nH]n1 466, O-O in OO 210
  formed: C-O in OCCO 400, C-O in Oc1cc[nH]n1 491

OCc1cc(S)n[nH]1 + C -> CCO + Sc1cc[nH]n1: ΔH 22 kJ/mol
  broken: C-C in OCc1cc(S)n[nH]1 448, C-H in C 438
  formed: C-C in CCO 364, C-H in Sc1cc[nH]n1 500

Oc1cc(Br)[nH]n1 + CCl -> CBr + Oc1cc(Cl)[nH]n1: ΔH -6 kJ/mol
  broken: Br-C in Oc1cc(Br)[nH]n1 359, C-Cl in CCl 350
  formed: Br-C in CBr 294, C-Cl in Oc1cc(Cl)[nH]n1 421

Oc1cc(C(F)(F)F)[nH]n1 + Cl -> FC(F)(F)c1cc(Cl)n[nH]1 + O: ΔH 12 kJ/mol
  broken: C-O in Oc1cc(C(F)(F)F)[nH]n1 494, Cl-H in Cl 431
  formed: C-Cl in FC(F)(F)c1cc(Cl)n[nH]1 417, O-H in O 496